# Enthalpies of isomers, computed (gas phase, 298.15 K)

## C5H7NO5 (±0.2 kcal/mol)

isomer: ΔH relative to the lowest isomer listed (kcal/mol)
COC(=O)C/C=C\O[N+](=O)[O-]: 0.0
COC(=O)C/C=C/O[N+](=O)[O-]: 0.6

## C8H13N (±0.19 kcal/mol)

CC#C/C=C/N(C)CC: 0.0
CC#C/C=C\N(C)CC: 1.3

## C8H14O2 (±0.5 kcal/mol)

CCCC(=O)/C=C/COC: 30.6
C=CO[C@@H](/C=C/C)CCO: 41.5
CC(C)C/C=C/CC(=O)O: 0.0
OO[C@@H]1CCC[C@H]1C1CC1: 84.3
CC(=O)O[C@@H]1C[C@H]1C(C)C: 14.4

## C11H12BrN (±0.2 kcal/mol)

C=C[C@@H](Br)N/C=C\c1ccccc1: 0.0
C=C[C@@H](Br)N/C=C/c1ccccc1: 0.4

## C10H15ClO2 (±0.6 kcal/mol)

C=C[C@@H](CC(C)=O)OC/C=C/CCl: 25.3
C=C[C@H](CC(=O)O)C[C@@H](C=C)CCl: 0.0
C=C[C@@H](OC(=O)CCCl)C1CCC1: 11.6
C=C[C@@H](CCl)C[C@H](C=C)OC(C)=O: 5.4

## C13H16 (±0.6 kcal/mol)

CC/C=C/c1cccc(C2CC2)c1: 11.5
CC(C)(C)CC#Cc1ccccc1: 12.1
CC(C)/C=C/C=C/c1ccccc1: 0.0